Deprotonation enthalpies, calculated (gas phase, 298.15 K, machine-learned potential, ±0.5 kcal/mol):

**COc1cccc(CCO)c1**

ion formed          atom  deprotonation enthalpy (kcal/mol)
COc1cccc(CC[O-])c1  O     369.1

**CC(=O)NC=CC#N**

ion formed          atom  deprotonation enthalpy (kcal/mol)
CC(=O)[N-]C=CC#N    N     336.8
[CH2-]C(=O)NC=CC#N  C     354.0